Tautomers, computed (isolated molecules, 298.15 K, machine-learned potential, ±3 kJ/mol)

tautomer A: tautomer B, ΔH (A to B) (kJ/mol), ΔG (A to B) (kJ/mol), B at equilibrium (%)
- CC(=O)OCC=Cc1cccc(S)c1: CC(=O)OCC=CC1=CC=CC(=S)C1, 92, 92, <1
- CC(=O)OCC=Cc1cccc(S)c1: C=C(O)OCC=CC1=CC=CC(=S)C1, 200, 203, <1
- CC(=O)OCC=Cc1cccc(S)c1: C=C(O)OCC=Cc1cccc(S)c1, 109, 111, <1
- CC(=O)OCC=Cc1cccc([N+](=O)[O-])c1: C=C(O)OCC=Cc1cccc([N+](=O)[O-])c1, 110, 112, <1
- CC(=O)Oc1cccc(C=CCC(C)(C)C)c1: C=C(O)Oc1cccc(C=CCC(C)(C)C)c1, 102, 105, <1
- CC(=O)Oc1cccc(C=CCC(C)C)c1: C=C(O)Oc1cccc(C=CCC(C)C)c1, 103, 106, <1